Calculated bond strengths of O=C(OCS)c1cccc(C(F)(F)F)c1 (gas phase, 298.15 K, ±3 kJ/mol)

| bond | radicals formed | bond dissociation enthalpy (kJ/mol) |
| --- | --- | --- |
| C-F | O=C(OCS)c1cccc([C](F)F)c1 + [F] | 498.7 |
| C-H | O=C(OCS)c1[c]c(C(F)(F)F)ccc1 + [H] | 482.6 |
| C-H | O=C(OCS)c1[c]ccc(C(F)(F)F)c1 + [H] | 478.6 |
| C-H | O=C(OCS)c1cc[c]c(C(F)(F)F)c1 + [H] | 478.5 |
| C-H | O=C(OCS)c1c[c]cc(C(F)(F)F)c1 + [H] | 475.8 |
| C-C | O=C(OCS)c1c[c]ccc1 + F[C](F)F | 460.5 |
| C-C | O=[C]OCS + FC(F)(F)c1c[c]ccc1 | 453.1 |
| C-O | O=[C]c1cccc(C(F)(F)F)c1 + [O]CS | 419.9 |
| C-H | O=C(O[CH]S)c1cccc(C(F)(F)F)c1 + [H] | 404.8 |
| S-H | O=C(OC[S])c1cccc(C(F)(F)F)c1 + [H] | 367.7 |
| C-O | [O]C(=O)c1cccc(C(F)(F)F)c1 + [CH2]S | 352.0 |
| C-S | [CH2]OC(=O)c1cccc(C(F)(F)F)c1 + [SH] | 311.2 |